**Electron affinities of radicals (computed, isolated molecules, 298.15 K, ±2 kJ/mol)**

| radical | anion | electron affinity (kJ/mol) |
| --- | --- | --- |
| C=C[N]c1ccncn1 | C=C[N-]c1ccncn1 | 240.8 |
| CC([S])O[N+](=O)[O-] | CC([S-])O[N+](=O)[O-] | 273.6 |
| [CH2]C(=O)CCC(C)O | [CH2-]C(=O)CCC(C)O | 231.6 |
| CC(=O)[CH]CC(C)O | CC(=O)[CH-]CC(C)O | 215.1 |
| CP(C)[C]1CCOC1=O | CP(C)[C-]1CCOC1=O | 194.4 |
| [C]#CCC(C=C)C(=O)O | [C-]#CCC(C=C)C(=O)O | 360.5 |
| C#CC[C](C=C)C(=O)O | C#CC[C-](C=C)C(=O)O | 194.9 |
| C#CCC(C=C)C([O])=O | C#CCC(C=C)C(=O)[O-] | 360.3 |